**Reaction enthalpies from bond strengths, calculated (isolated molecules, 298.15 K, bond dissociation enthalpies in kJ/mol, ±2 kJ/mol)**

COc1ccc(C=O)nc1 + hydrogen, [H][H] -> formaldehyde, C=O + 3-methoxypyridine, COc1cccnc1: ΔH 15.9 kJ/mol
  broken: C-C in COc1ccc(C=O)nc1 401.1, H-H in hydrogen, [H][H] 435.4
  formed: C-H in formaldehyde, C=O 368.5, C-H in 3-methoxypyridine, COc1cccnc1 452.1